# Reaction enthalpies from bond strengths, calculated (gas phase, 298.15 K, bond dissociation enthalpies in kcal/mol, ±0.5 kcal/mol)

O=CCCC(=O)C(F)(F)F + chlorine, ClCl → hydrogen chloride, Cl + O=CC(Cl)CC(=O)C(F)(F)F
Broken: H-C in O=CCCC(=O)C(F)(F)F 93.0, Cl-Cl in chlorine, ClCl 57.8
Formed: H-Cl in hydrogen chloride, Cl 103.0, C-Cl in O=CC(Cl)CC(=O)C(F)(F)F 73.8
ΔH = 150.8 - 176.8 = -26.0 kcal/mol

N#CCCC(=O)SCCF + chlorine, ClCl → N#CCCC(=O)SCC(F)Cl + hydrogen chloride, Cl
Broken: C-H in N#CCCC(=O)SCCF 98.4, Cl-Cl in chlorine, ClCl 57.8
Formed: C-Cl in N#CCCC(=O)SCC(F)Cl 83.4, H-Cl in hydrogen chloride, Cl 103.0
ΔH = 156.2 - 186.4 = -30.2 kcal/mol